Computed acidities of NC(=O)COC(=O)c1cccc(C(=O)O)c1 (isolated molecules, 298.15 K, from a machine-learned potential, ±0.6 kcal/mol):

ion formed	atom	deprotonation enthalpy (kcal/mol)
NC(=O)COC(=O)c1cccc(C(=O)[O-])c1	O	329.8
[NH-]C(=O)COC(=O)c1cccc(C(=O)O)c1	N	350.8
NC(=O)[CH-]OC(=O)c1cccc(C(=O)O)c1	C	362.7